**Proton affinities, calculated (isolated molecules, 298.15 K, ±2 kJ/mol)**

COc1ccc(CC(CC#N)=NO)cc1

ion formed                    atom  proton affinity (kJ/mol)
COc1ccc(CC(CC#N)=[NH+]O)cc1   N     858.4
COc1ccc(CC(CC#[NH+])=NO)cc1   N     822.9
C[OH+]c1ccc(CC(CC#N)=NO)cc1   O     799.2
COc1ccc(CC(CC#N)=N[OH2+])cc1  O     764.1

CP(C)C(CB(O)O)=NO

ion formed             atom  proton affinity (kJ/mol)
C[PH+](C)C(CB(O)O)=NO  P     946.5
CP(C)C(CB(O)O)=[NH+]O  N     904.2